## Bonds broken and formed, calculated (isolated molecules, 298.15 K, bond dissociation enthalpies in kJ/mol, machine-learned potential, ±2 kJ/mol)

CC(=O)NNCC(=O)O + hydrogen sulfide, S → CC(=O)NS + glycine, NCC(=O)O; broken N-N in CC(=O)NNCC(=O)O 313, S-H in hydrogen sulfide, S 380; formed N-S in CC(=O)NS 304, N-H in glycine, NCC(=O)O 422; ΔH 693 - 726 = -33 kJ/mol